# Conformers of C/N=C(/CCl)SC, computed (isolated molecules, atoms numbered as in the SMILES, hydrogens last, ±0.004 eV)

| conformer | shape | energy above the lowest (eV) |
| --- | --- | --- |
| 1 | N2-C3-C4-Cl5 109°; N2-C3-S6-C7 -63° | 0.000 |
| 2 | N2-C3-C4-Cl5 120°; N2-C3-S6-C7 50° | 0.013 |